Relaxed molecules: calculated positions (Å); atoms in the order of the SMILES, hydrogens last

CC[C@H]1C(=O)N[C@@H]1c1ccc(Cl)cc1

Positions:
C1 2.530 1.203 -1.032
C2 2.726 0.229 0.122
C3 1.506 -0.635 0.352
C4 1.547 -1.534 1.597
O5 2.289 -2.377 2.024
N6 0.396 -0.972 2.086
C7 0.267 0.036 1.030
C8 -1.027 0.036 0.272
C9 -1.702 -1.153 -0.001
C10 -2.871 -1.150 -0.750
C11 -3.367 0.056 -1.230
Cl12 -4.822 0.065 -2.168
C13 -2.717 1.252 -0.967
C14 -1.549 1.232 -0.212
H15 1.681 1.864 -0.851
H16 2.339 0.668 -1.961
H17 3.412 1.826 -1.177
H18 3.578 -0.425 -0.075
H19 2.959 0.771 1.041
H20 1.228 -1.186 -0.547
H21 -0.030 -1.034 2.997
H22 0.498 1.046 1.377
H23 -1.312 -2.088 0.379
H24 -3.396 -2.070 -0.964
H25 -3.122 2.180 -1.342
H26 -1.041 2.164 0.002

COC/C=C/C=N/P(C)C

Positions:
C1 -4.796 0.095 0.247
O2 -3.393 -0.009 0.181
C3 -2.972 -1.344 0.275
C4 -1.487 -1.430 0.205
C5 -0.665 -0.383 0.078
C6 0.777 -0.571 0.014
N7 1.583 0.413 -0.111
P8 3.277 0.008 -0.177
C9 3.860 1.205 1.078
C10 3.698 0.971 -1.675
H11 -5.272 -0.448 -0.576
H12 -5.177 -0.298 1.195
H13 -5.044 1.149 0.171
H14 -3.411 -1.942 -0.537
H15 -3.321 -1.790 1.217
H16 -1.072 -2.431 0.263
H17 -1.049 0.626 0.017
H18 1.133 -1.608 0.077
H19 3.573 0.867 2.072
H20 3.438 2.192 0.896
H21 4.949 1.258 1.037
H22 3.301 1.984 -1.609
H23 3.288 0.481 -2.556
H24 4.782 1.009 -1.779

CS(=O)(=O)/N=C/C=C\C(=O)O

Positions:
C1 0.226 0.221 3.504
S2 0.625 1.137 2.058
O3 0.355 2.518 2.291
O4 1.914 0.727 1.592
N5 -0.598 0.586 1.040
C6 -0.214 0.205 -0.122
C7 -1.245 -0.213 -1.067
C8 -1.042 -0.651 -2.319
C9 0.285 -0.806 -2.961
O10 1.361 -0.678 -2.437
O11 0.137 -1.127 -4.260
H12 -0.790 0.465 3.797
H13 0.337 -0.838 3.291
H14 0.937 0.535 4.264
H15 0.831 0.186 -0.418
H16 -2.259 -0.139 -0.697
H17 -1.889 -0.914 -2.935
H18 1.029 -1.213 -4.623

C=CCNC(=S)NSC

Positions:
C1 1.614 2.697 0.329
C2 1.352 1.469 0.771
C3 1.838 0.225 0.092
N4 0.736 -0.620 -0.330
C5 0.184 -1.563 0.441
S6 0.716 -2.003 1.954
N7 -0.908 -2.207 -0.106
S8 -1.750 -1.715 -1.474
C9 -2.798 -0.404 -0.809
H10 1.253 3.572 0.848
H11 2.209 2.856 -0.561
H12 0.760 1.314 1.666
H13 2.454 -0.366 0.768
H14 2.426 0.479 -0.789
H15 0.285 -0.431 -1.214
H16 -1.329 -2.880 0.515
H17 -3.478 -0.804 -0.062
H18 -3.371 -0.017 -1.651
H19 -2.193 0.394 -0.385

CCCC[C@H](Cl)N(C)C

Positions:
C1 2.193 1.606 -2.458
C2 0.749 1.524 -1.984
C3 0.517 0.359 -1.033
C4 -0.936 0.268 -0.584
C5 -1.197 -0.944 0.284
Cl6 -3.044 -0.928 0.676
N7 -0.405 -1.044 1.438
C8 -0.460 0.090 2.345
C9 -0.558 -2.304 2.142
H10 2.346 2.446 -3.133
H11 2.478 0.697 -2.987
H12 2.873 1.724 -1.614
H13 0.471 2.455 -1.485
H14 0.084 1.426 -2.845
H15 0.805 -0.576 -1.524
H16 1.168 0.456 -0.162
H17 -1.591 0.192 -1.453
H18 -1.233 1.174 -0.056
H19 -1.103 -1.863 -0.287
H20 -1.455 0.209 2.787
H21 0.263 -0.070 3.141
H22 -0.195 1.007 1.825
H23 0.234 -2.398 2.883
H24 -1.529 -2.375 2.647
H25 -0.474 -3.128 1.436

CC#CC[C@H](N=O)c1cccs1

Positions:
C1 -4.433 0.812 -1.070
C2 -2.997 0.552 -1.094
C3 -1.810 0.342 -1.121
C4 -0.370 0.094 -1.075
C5 0.139 0.009 0.365
N6 -0.073 1.372 0.980
O7 -0.732 1.341 1.986
C8 1.592 -0.302 0.469
C9 2.176 -1.229 1.290
C10 3.591 -1.256 1.175
C11 4.054 -0.340 0.275
S12 2.781 0.555 -0.435
H13 -4.986 -0.044 -1.450
H14 -4.677 1.677 -1.685
H15 -4.768 1.012 -0.055
H16 0.166 0.892 -1.594
H17 -0.125 -0.840 -1.580
H18 -0.436 -0.714 0.946
H19 1.604 -1.869 1.946
H20 4.233 -1.921 1.731
H21 5.074 -0.141 -0.007